Computed deprotonation enthalpies of NCCC#CCCO (gas phase, 298.15 K, from a machine-learned potential, ±0.5 kcal/mol)

ion formed: atom | deprotonation enthalpy (kcal/mol)
NCCC#CCC[O-]: O | 371.1
[NH-]CCC#CCCO: N | 391.1